**Computed tautomers (isolated molecules, 298.15 K, ±3 kJ/mol)**

tautomer A                       tautomer B                          ΔH (A to B) (kJ/mol)  ΔG (A to B) (kJ/mol)
NCOC(NN)(C(=O)NC1CCCO1)c1ccccc1  NCOC(NN)(C(O)=NC1CCCO1)c1ccccc1     58.6                  60.4
NCOC1(F)CCCCN(C=O)C1C(N)=O       NCOC1(F)CCCCN(C=O)C1=C(N)O          73.1                  76.3
NCOC1(F)CCCCN(C=O)C1C(N)=O       N=C(O)C1N(C=O)CCCCC1(F)OCN          62.5                  62.5
NCOCc1cn[nH]c1CCO                NCOCc1c[nH]nc1CCO                   5.2                   7.6
NCc1c(Br)ccc2c1COCC2C(=O)O       NCc1c(Br)ccc2c1COCC2=C(O)O          91.7                  89.6
NCc1c(NN)ncc2c(C(F)(F)F)cccc12   NCc1c(=NN)[nH]cc2c(C(F)(F)F)cccc12  60.5                  59.3
NCc1ccc(C(N)=O)c(C(F)(F)F)c1     N=C(O)c1ccc(CN)cc1C(F)(F)F          49.9                  50.2